Proton affinities, calculated (isolated molecules, 298.15 K, ±0.02 eV):

CSCC(=O)CC#N:

{"ion_formed": "C[SH+]CC(=O)CC#N", "atom": "S", "proton_affinity_ev": 8.405}
{"ion_formed": "CSCC(=O)CC#[NH+]", "atom": "N", "proton_affinity_ev": 8.233}
{"ion_formed": "CSCC(=[OH+])CC#N", "atom": "O", "proton_affinity_ev": 8.188}

CSCC(=O)OC(C)=O:

{"ion_formed": "CSCC(=[OH+])OC(C)=O", "atom": "O", "proton_affinity_ev": 8.703}
{"ion_formed": "CSCC(=O)OC(C)=[OH+]", "atom": "O", "proton_affinity_ev": 8.669}
{"ion_formed": "C[SH+]CC(=O)OC(C)=O", "atom": "S", "proton_affinity_ev": 8.579}

CSCC(=O)P(C)C:

{"ion_formed": "CSCC(=O)[PH+](C)C", "atom": "P", "proton_affinity_ev": 9.616}
{"ion_formed": "CSCC(=[OH+])P(C)C", "atom": "O", "proton_affinity_ev": 8.940}
{"ion_formed": "C[SH+]CC(=O)P(C)C", "atom": "S", "proton_affinity_ev": 8.906}